Bird cut from copper, Cu40, calculated:

Root-mean-square spreads of the atoms along three axes (Å): as cut 4.2 × 2.9 × 1.4, relaxed 2.6 × 2.2 × 1.7

Energy released: 17.8 eV, error not measured

As cut (Å):
Cu (-7.16, -0.03, -0.01); Cu (-5.40, -1.78, 0.03); Cu (-5.40, 0.01, -1.81); Cu (-5.37, -0.02, 1.78); Cu (-3.59, -1.78, -1.82); Cu (-3.61, -1.78, 1.80); Cu (-3.60, -0.00, 0.04); Cu (-1.81, -10.76, 1.82); Cu (-1.84, -9.01, 3.59); Cu (-1.78, -7.19, 1.78); Cu (-1.80, -5.40, -0.00); Cu (-1.79, -3.58, 1.76); Cu (-1.82, -1.79, 0.00); Cu (-1.77, 0.00, -1.80); Cu (-1.79, 0.01, 1.78); Cu (-1.80, 1.79, -0.02); Cu (-1.81, 3.61, 1.78); Cu (-1.80, 5.39, -0.02); Cu (-1.80, 7.15, 1.79); Cu (-1.79, 8.99, 0.02); Cu (0.00, -8.98, 1.79); Cu (0.01, -5.38, 1.79); Cu (0.01, -3.59, 0.03); Cu (-0.02, -1.80, -1.81); Cu (0.02, -1.78, 1.79); Cu (-0.01, -0.01, -0.01); Cu (0.00, 1.79, 1.82); Cu (0.01, 3.58, -0.02); Cu (0.02, 5.40, 1.80); Cu (-0.03, 7.19, 0.00); Cu (1.80, -1.80, 0.00); Cu (1.78, 0.02, -1.81); Cu (1.78, 0.01, 1.79); Cu (1.80, 1.78, -0.04); Cu (3.60, -1.81, -1.83); Cu (3.59, -1.80, 1.84); Cu (3.57, 0.01, -0.00); Cu (3.61, 0.01, 3.60); Cu (5.39, -1.79, 3.62); Cu (5.41, -0.03, 1.81)

Relaxed (Å):
Cu (-4.50, 0.91, 0.38); Cu (-4.99, -1.39, 0.75); Cu (-3.43, -0.84, -1.26); Cu (-4.19, -0.05, 2.75); Cu (-2.09, -2.63, -2.32); Cu (-3.70, -2.53, 2.46); Cu (-2.67, -0.63, 1.09); Cu (-1.53, -6.46, 0.25); Cu (-0.24, -4.99, 1.63); Cu (-2.83, -4.84, 1.44); Cu (-3.29, -2.95, -0.02); Cu (-1.47, -2.95, 1.81); Cu (-1.17, -1.70, -0.39); Cu (-1.13, -0.24, -2.24); Cu (-1.85, -0.96, 3.40); Cu (-2.58, 1.42, -0.99); Cu (-2.64, 1.75, 1.62); Cu (-1.41, 3.27, 0.10); Cu (-1.35, 3.54, 2.58); Cu (-0.25, 5.15, 1.11); Cu (-1.23, -4.18, -0.51); Cu (0.71, -3.05, 2.94); Cu (0.78, -3.11, 0.44); Cu (0.47, -2.38, -1.99); Cu (-0.17, -1.01, 1.70); Cu (-0.61, 0.87, 0.27); Cu (-0.55, 1.15, 2.83); Cu (-0.32, 2.05, -1.86); Cu (0.62, 2.90, 1.40); Cu (0.78, 3.96, -0.77); Cu (1.15, -0.71, -0.33); Cu (1.30, 0.19, -2.48); Cu (1.61, 0.74, 1.72); Cu (1.72, 1.71, -0.53); Cu (2.75, -2.33, -0.82); Cu (2.35, -1.72, 1.66); Cu (3.40, -0.04, 0.28); Cu (1.09, -0.64, 3.69); Cu (2.84, -2.30, 3.94); Cu (3.49, -0.10, 2.96)

Bird cut from table salt, Na17Cl17:

Root-mean-square spreads of the atoms along three axes (Å): as cut 4.0 × 3.2 × 2.0, relaxed 2.9 × 2.4 × 2.0

Energy released: 11.7 eV, ±2%

Castle cut from silicon, H90Si70, heated, 1.5 ps at each temperature:

{"temperature (K)": "300", "bonds left from before heating": "100%", "pieces": "1", "outcome": "holds its shape"}
{"temperature (K)": "700", "bonds left from before heating": "100%", "pieces": "1", "outcome": "holds its shape"}
{"temperature (K)": "1100", "bonds left from before heating": "100%", "pieces": "1", "outcome": "holds its shape"}
{"temperature (K)": "1600", "bonds left from before heating": "100%", "pieces": "1", "outcome": "holds its shape"}
{"temperature (K)": "2200", "bonds left from before heating": "100%", "pieces": "1", "outcome": "bends but holds"}

Chain link cut from silicon, H82Si61, heated, 1.5 ps at each temperature:

| temperature (K) | bonds left from before heating | pieces | outcome |
| --- | --- | --- | --- |
| 300 | 100% | 1 | holds its shape |
| 700 | 100% | 1 | holds its shape |
| 1100 | 100% | 1 | bends but holds |
| 1600 | 100% | 1 | bends but holds |
| 2200 | 97% | 1 | bends but holds |

Cross cut from silicon carbide, C17H46Si17, heated, 1.5 ps at each temperature:

temperature (K),bonds left from before heating,pieces,outcome
300,100%,1,holds its shape
700,100%,1,holds its shape
1100,100%,1,holds its shape
1600,100%,1,bends but holds
2200,100%,1,bends but holds

House cut from potassium bromide, K21Br21, heated, 1.5 ps at each temperature:

| temperature (K) | bonds left from before heating | pieces | outcome |
| --- | --- | --- | --- |
| 300 | 100% | 1 | holds its shape |
| 700 | 99% | 1 | holds its shape |
| 1100 | 94% | 1 | holds its shape |
| 1600 | 75% | 1 | rearranges |
| 2200 | 55% | 1 | loses its order |